## Electron affinities of radicals (computed, isolated molecules, 298.15 K, machine-learned potential, ±0.6 kcal/mol)

{"radical": "[CH2]C(=O)OCC1CO1", "anion": "[CH2-]C(=O)OCC1CO1", "electron_affinity_kcal_per_mol": 45.4}
{"radical": "C[Si](C)(C)C([O])Cc1ccc(C(F)(F)F)cc1", "anion": "C[Si](C)(C)C([O-])Cc1ccc(C(F)(F)F)cc1", "electron_affinity_kcal_per_mol": 48.4}
{"radical": "[CH2]C(=O)OC1CCN(C(F)(F)F)C(=O)C1", "anion": "[CH2-]C(=O)OC1CCN(C(F)(F)F)C(=O)C1", "electron_affinity_kcal_per_mol": 53.0}
{"radical": "CC(=O)OC1[CH]C(=O)N(C(F)(F)F)CC1", "anion": "CC(=O)OC1[CH-]C(=O)N(C(F)(F)F)CC1", "electron_affinity_kcal_per_mol": 58.9}
{"radical": "[NH]C(=O)c1cc2ccc(Cl)cc2o1", "anion": "[NH-]C(=O)c1cc2ccc(Cl)cc2o1", "electron_affinity_kcal_per_mol": 77.8}
{"radical": "O=C(O)C1=Cc2cccc(Br)c2[N]1", "anion": "O=C(O)c1cc2cccc(Br)c2[n-]1", "electron_affinity_kcal_per_mol": 80.5}
{"radical": "[C]#Cc1ccc(C=NC2CCCCC2)cn1", "anion": "[C-]#Cc1ccc(C=NC2CCCCC2)cn1", "electron_affinity_kcal_per_mol": 81.1}
{"radical": "[O]C(=O)c1cc2cccc(Br)c2[nH]1", "anion": "O=C([O-])c1cc2cccc(Br)c2[nH]1", "electron_affinity_kcal_per_mol": 94.3}